Geometry and vibrations (calculated, gas phase, Å, at the energy minimum):

CC(=O)N[C@H]1C[C@H]1[S@](C)=O, C6H11NO2S

21
CC(=O)N[C@H]1C[C@H]1[S@](C)=O
C 2.45 -0.87 1.48
C 0.96 -1.06 1.36
O 0.41 -2.10 1.69
N 0.28 0.00 0.87
C -1.13 -0.05 0.67
C -1.95 1.20 0.72
C -1.76 0.48 -0.59
S -0.76 1.31 -1.82
C 0.00 -0.17 -2.49
O 0.30 2.05 -1.07
H 2.73 -0.97 2.52
H 2.95 -1.66 0.92
H 2.78 0.10 1.11
H 0.76 0.81 0.49
H -1.55 -0.96 1.08
H -2.92 1.18 1.18
H -1.39 2.12 0.82
H -2.59 -0.05 -1.03
H 0.52 -0.70 -1.70
H 0.70 0.16 -3.26
H -0.78 -0.79 -2.93

Frequencies (harmonic, cm-1): 19, 52, 90, 109, 142, 203, 212, 232, 280, 349, 382, 404, 450, 558, 592, 610, 659, 685, 701, 812, 851, 925, 948, 954, 986, 1013, 1053, 1058, 1066, 1080, 1097, 1130, 1184, 1228, 1298, 1309, 1333, 1379, 1410, 1455, 1470, 1480, 1482, 1498, 1577, 1740, 3047, 3058, 3140, 3144, 3147, 3151, 3165, 3168, 3213, 3241, 3562
Zero-point energy: 446.1 kJ/mol
Entropy at 298.15 K (vibrations below 60 cm^-1 counted as 60): 441.4 J/(mol K)
Rotational constants (GHz): 1.825, 0.771, 0.679

CC(=O)N[C@H]1C[C@H]1[S@@](C)=O, C6H11NO2S

21
CC(=O)N[C@H]1C[C@H]1[S@@](C)=O
C -2.24 2.70 0.26
C -2.10 1.34 -0.38
O -3.05 0.75 -0.87
N -0.84 0.83 -0.36
C -0.58 -0.48 -0.87
C 0.77 -0.81 -1.43
C 0.33 -1.43 -0.13
S 1.11 -0.85 1.37
C 2.56 -1.89 1.26
O 1.58 0.54 1.10
H -1.31 3.07 0.67
H -2.61 3.40 -0.50
H -2.99 2.64 1.04
H -0.10 1.29 0.14
H -1.45 -0.90 -1.33
H 1.52 -0.03 -1.34
H 0.84 -1.44 -2.30
H 0.05 -2.47 -0.08
H 3.06 -1.69 0.32
H 3.20 -1.63 2.10
H 2.26 -2.94 1.34

Frequencies (harmonic, cm-1): 23, 48, 76, 95, 135, 206, 214, 229, 252, 342, 377, 430, 489, 534, 573, 608, 658, 673, 707, 817, 844, 932, 948, 953, 982, 1013, 1055, 1056, 1063, 1076, 1092, 1131, 1184, 1230, 1296, 1308, 1334, 1379, 1410, 1454, 1469, 1476, 1482, 1498, 1576, 1744, 3045, 3059, 3135, 3145, 3148, 3152, 3160, 3168, 3214, 3237, 3581
Zero-point energy: 445.7 kJ/mol
Entropy at 298.15 K (vibrations below 60 cm^-1 counted as 60): 445.0 J/(mol K)
Rotational constants (GHz): 2.423, 0.650, 0.570

CC(=O)N[C@H]1C[C@@H]1[S@](C)=O, C6H11NO2S

21
CC(=O)N[C@H]1C[C@@H]1[S@](C)=O
C 0.89 -0.42 -3.17
C 0.49 -0.56 -1.73
O -0.44 -1.26 -1.38
N 1.22 0.16 -0.83
C 0.99 0.01 0.57
C 1.22 1.19 1.46
C -0.18 0.74 1.16
S -1.06 -0.10 2.46
C -2.31 -0.80 1.39
O -1.72 0.92 3.31
H 1.25 -1.38 -3.52
H 0.01 -0.16 -3.76
H 1.67 0.33 -3.33
H 2.06 0.62 -1.14
H 1.21 -0.97 0.98
H 1.53 2.12 1.00
H 1.62 1.00 2.45
H -0.79 1.34 0.51
H -1.82 -1.37 0.60
H -2.89 0.02 0.97
H -2.95 -1.43 2.01

Frequencies (harmonic, cm-1): 16, 58, 66, 93, 102, 171, 223, 246, 274, 317, 359, 396, 410, 431, 477, 630, 634, 698, 736, 841, 909, 921, 964, 969, 996, 1025, 1043, 1060, 1075, 1084, 1114, 1125, 1201, 1241, 1275, 1290, 1341, 1405, 1422, 1460, 1473, 1480, 1492, 1494, 1535, 1749, 3040, 3061, 3144, 3147, 3148, 3152, 3154, 3161, 3174, 3242, 3648
Zero-point energy: 445.0 kJ/mol
Entropy at 298.15 K (vibrations below 60 cm^-1 counted as 60): 452.7 J/(mol K)
Rotational constants (GHz): 2.379, 0.646, 0.536

CS(=O)(=O)c1cccc2cccc(B(O)O)c12, C11H11BO4S

28
CS(=O)(=O)c1cccc2cccc(B(O)O)c12
C -1.96 0.17 -2.33
S -2.14 0.69 -0.66
O -2.55 -0.45 0.13
O -2.97 1.86 -0.66
C -0.51 1.15 -0.17
C -0.25 2.49 -0.30
C 1.01 3.02 0.05
C 1.96 2.18 0.55
C 1.71 0.80 0.72
C 2.74 -0.01 1.27
C 2.53 -1.35 1.47
C 1.29 -1.91 1.11
C 0.26 -1.18 0.55
B -0.96 -2.12 0.19
O -1.09 -2.55 -1.11
O -1.62 -2.85 1.15
C 0.46 0.23 0.35
H -1.63 1.03 -2.92
H -2.94 -0.16 -2.65
H -1.25 -0.65 -2.38
H -1.03 3.14 -0.67
H 1.20 4.08 -0.07
H 2.93 2.56 0.84
H 3.68 0.46 1.53
H 3.31 -1.97 1.90
H 1.15 -2.97 1.27
H -1.79 -3.21 -1.17
H -1.54 -2.47 2.02

Frequencies (harmonic, cm-1): 25, 105, 129, 141, 145, 163, 174, 203, 223, 255, 281, 292, 324, 346, 374, 450, 457, 464, 482, 506, 524, 528, 550, 555, 578, 605, 644, 655, 742, 771, 786, 793, 804, 844, 905, 936, 955, 978, 988, 994, 1001, 1006, 1028, 1049, 1085, 1110, 1160, 1168, 1184, 1226, 1231, 1241, 1343, 1354, 1357, 1359, 1386, 1388, 1407, 1455, 1460, 1467, 1492, 1543, 1613, 1636, 1654, 3059, 3163, 3165, 3178, 3181, 3186, 3203, 3204, 3216, 3844, 3897
Zero-point energy: 552.5 kJ/mol
Entropy at 298.15 K (vibrations below 60 cm^-1 counted as 60): 498.5 J/(mol K)
Rotational constants (GHz): 0.568, 0.489, 0.294

C=CO[C@H](/C=C\SC)c1cccs1, C10H12OS2

25
C=CO[C@H](/C=C\SC)c1cccs1
C 0.11 2.52 -1.71
C -0.25 1.50 -2.50
O -0.49 0.22 -2.15
C -0.33 -0.10 -0.77
C 1.12 -0.19 -0.42
C 1.65 0.27 0.72
S 0.72 0.99 2.01
C 1.99 2.07 2.72
C -1.04 -1.40 -0.52
C -1.89 -1.68 0.52
C -2.33 -3.03 0.51
C -1.80 -3.74 -0.52
S -0.77 -2.78 -1.50
H 0.24 3.49 -2.17
H 0.28 2.43 -0.65
H -0.40 1.63 -3.56
H -0.82 0.66 -0.15
H 1.76 -0.68 -1.14
H 2.71 0.15 0.92
H 1.56 2.51 3.62
H 2.26 2.86 2.02
H 2.86 1.49 2.99
H -2.18 -0.94 1.25
H -3.01 -3.45 1.24
H -1.97 -4.78 -0.78

Frequencies (harmonic, cm-1): 21, 21, 50, 77, 90, 120, 146, 174, 184, 218, 247, 292, 341, 422, 463, 526, 543, 596, 632, 648, 692, 710, 712, 736, 754, 773, 805, 842, 843, 877, 914, 948, 973, 978, 990, 998, 1025, 1063, 1068, 1099, 1206, 1227, 1236, 1250, 1313, 1340, 1355, 1359, 1382, 1405, 1450, 1477, 1483, 1491, 1581, 1654, 1678, 3030, 3051, 3142, 3154, 3158, 3170, 3178, 3206, 3207, 3225, 3253, 3266
Zero-point energy: 511.7 kJ/mol
Entropy at 298.15 K (vibrations below 60 cm^-1 counted as 60): 501.4 J/(mol K)
Rotational constants (GHz): 0.875, 0.417, 0.320

C=CN(C[C@]12CCCCC[C@@H]1C[C@H]([N+](=O)[O-])S2)c1ccccc1, C18H24N2O2S

47
C=CN(C[C@]12CCCCC[C@@H]1C[C@H]([N+](=O)[O-])S2)c1ccccc1
C -3.92 0.98 -0.29
C -2.86 0.23 0.04
N -1.53 0.48 -0.28
C -0.58 -0.61 -0.18
C 0.36 -0.51 1.03
C 1.16 0.80 1.08
C 2.12 1.06 -0.08
C 3.20 0.01 -0.28
C 2.69 -1.26 -0.96
C 1.95 -2.27 -0.07
C 1.25 -1.75 1.19
C 0.39 -2.87 1.78
C -0.53 -2.28 2.85
N -1.92 -2.89 2.74
O -2.42 -3.28 3.78
O -2.45 -2.93 1.65
S -0.62 -0.50 2.59
C -1.22 1.59 -1.12
C -0.83 1.41 -2.44
C -0.50 2.50 -3.23
C -0.59 3.79 -2.72
C -1.00 3.98 -1.40
C -1.31 2.88 -0.60
H -4.90 0.66 0.04
H -3.85 1.88 -0.88
H -2.99 -0.67 0.63
H -1.13 -1.55 -0.13
H 0.03 -0.63 -1.09
H 1.72 0.80 2.01
H 0.46 1.63 1.14
H 1.57 1.20 -1.01
H 2.60 2.02 0.13
H 3.98 0.44 -0.92
H 3.69 -0.24 0.67
H 3.53 -1.78 -1.43
H 2.04 -0.95 -1.79
H 2.66 -3.03 0.27
H 1.22 -2.81 -0.68
H 2.01 -1.48 1.92
H -0.23 -3.30 1.00
H 1.00 -3.66 2.20
H -0.24 -2.49 3.87
H -0.79 0.41 -2.85
H -0.20 2.35 -4.26
H -0.34 4.64 -3.33
H -1.07 4.97 -0.99
H -1.63 3.01 0.42

Frequencies (harmonic, cm-1): 20, 33, 42, 48, 61, 63, 96, 118, 126, 143, 162, 180, 199, 203, 241, 271, 272, 301, 326, 354, 372, 380, 401, 417, 421, 450, 462, 477, 509, 544, 550, 570, 624, 643, 665, 676, 680, 712, 728, 748, 768, 791, 804, 807, 818, 824, 854, 882, 896, 915, 918, 929, 947, 956, 970, 988, 1002, 1004, 1019, 1025, 1042, 1046, 1052, 1072, 1091, 1096, 1106, 1114, 1147, 1153, 1171, 1182, 1191, 1198, 1233, 1237, 1245, 1260, 1274, 1290, 1294, 1307, 1312, 1323, 1337, 1341, 1349, 1367, 1376, 1382, 1388, 1393, 1394, 1398, 1405, 1407, 1423, 1453, 1482, 1485, 1488, 1489, 1495, 1499, 1503, 1515, 1535, 1614, 1629, 1645, 1679, 3017, 3023, 3026, 3029, 3030, 3032, 3055, 3059, 3065, 3071, 3072, 3078, 3081, 3106, 3116, 3146, 3169, 3178, 3183, 3192, 3192, 3199, 3209, 3266
Zero-point energy: 1046.2 kJ/mol
Entropy at 298.15 K (vibrations below 60 cm^-1 counted as 60): 633.2 J/(mol K)
Rotational constants (GHz): 0.368, 0.196, 0.149